# Electron affinities of radicals (computed, isolated molecules, 298.15 K, from a machine-learned potential, ±2 kJ/mol)

radical                    anion                       electron affinity (kJ/mol)
CC(C)(C)c1ccnc(C[O])n1     CC(C)(C)c1ccnc(C[O-])n1     194
O=C1CCC(F)C[C]1CO          O=C1CCC(F)C[C-]1CO          218
O=C1[CH]CC(F)CC1CO         O=C1[CH-]CC(F)CC1CO         231
[O]CC1CC(F)CCC1=O          O=C1CCC(F)CC1C[O-]          250
[O]C(=O)c1csc(C(F)(F)F)n1  O=C([O-])c1csc(C(F)(F)F)n1  385